## Isomers (computed, isolated molecules, 298.15 K)

### C9H9N3O4S (±0.3 kcal/mol)

isomer	ΔH relative to the lowest isomer listed (kcal/mol)
COC(=O)c1snnc1C#C/C=N\OCCO	1.0
COC(=O)c1snnc1C#C/C=N/OCCO	0.0

### C12H14N2O (±0.2 kcal/mol)

isomer	ΔH relative to the lowest isomer listed (kcal/mol)
C=C[C@H](N/C=C/C(C)=O)c1ccncc1	3.8
C=C[C@H](N/C=C\C(C)=O)c1ccncc1	0.0

### C7H9NO3 (±0.2 kcal/mol)

isomer	ΔH relative to the lowest isomer listed (kcal/mol)
C#C[C@H]1CCC[C@@H]([N+](=O)[O-])O1	2.8
C#C[C@H]1CCC[C@H]([N+](=O)[O-])O1	0.0

### C6H8O3S (±0.5 kcal/mol)

isomer	ΔH relative to the lowest isomer listed (kcal/mol)
CC(=O)CC(=O)C(=O)CS	22.6
O=C(O)[C@H]1CC[C@@H](S)C1=O	0.0

### C13H13N (±0.2 kcal/mol)

isomer	ΔH relative to the lowest isomer listed (kcal/mol)
N#CC/C=C\C=C/Cc1ccccc1	3.7
N#CC/C=C\C=C\Cc1ccccc1	1.6
N#CC/C=C/C=C\Cc1ccccc1	1.4
N#CC/C=C/C=C/Cc1ccccc1	0.0

### C11H18O4 (±0.7 kcal/mol)

isomer	ΔH relative to the lowest isomer listed (kcal/mol)
CC(=O)[C@]1(CO)C[C@H]2[C@@H](C1)[C@]2(O)CCO	37.6
C=C[C@H](OC(=O)CC(=O)OC)C(C)(C)C	14.3
CO[C@H]1CC[C@H](C(C)=O)[C@H](OC(C)=O)C1	9.9
COC(=O)[C@]1(C(C)=O)CCC[C@@H](CO)C1	8.2
CC(=O)CCC(=O)O[C@H](C)CCC(C)=O	0.0